Relaxed molecules, computed positions (Å). Atoms in the order of the SMILES, hydrogens last

C#CC[C@H]1CC[C@H]1Br

17
C#CC[C@H]1CC[C@H]1Br
C -2.847 1.546 0.763
C -2.091 0.620 0.610
C -1.150 -0.477 0.399
C -0.117 -0.118 -0.662
C 0.906 0.937 -0.166
C 1.870 -0.214 0.214
C 1.074 -1.092 -0.755
Br 0.817 -2.961 -0.307
H -3.524 2.351 0.905
H -1.690 -1.375 0.099
H -0.654 -0.714 1.343
H -0.619 0.092 -1.605
H 1.295 1.541 -0.982
H 0.564 1.588 0.636
H 2.931 -0.096 0.012
H 1.731 -0.532 1.245
H 1.504 -1.093 -1.751

CC(=O)NNC(=O)Nc1ccc(C(F)(F)F)cc1

28
CC(=O)NNC(=O)Nc1ccc(C(F)(F)F)cc1
C -3.746 2.373 -2.066
C -3.070 2.199 -0.734
O -3.585 1.689 0.231
N -1.763 2.672 -0.688
N -1.158 2.816 0.554
C -0.416 1.742 1.073
O -0.165 1.706 2.256
N 0.011 0.855 0.128
C 0.800 -0.283 0.327
C 0.994 -1.120 -0.775
C 1.771 -2.260 -0.666
C 2.367 -2.574 0.550
C 3.173 -3.827 0.690
F 3.741 -4.191 -0.466
F 4.153 -3.695 1.591
F 2.420 -4.865 1.091
C 2.175 -1.744 1.647
C 1.397 -0.599 1.548
H -4.243 3.342 -2.089
H -4.499 1.600 -2.176
H -3.040 2.326 -2.894
H -1.509 3.388 -1.350
H -1.785 3.165 1.269
H -0.356 0.998 -0.797
H 0.530 -0.875 -1.722
H 1.918 -2.899 -1.525
H 2.642 -1.986 2.591
H 1.249 0.043 2.399

C=C[C@H](C=O)C(=O)OC

17
C=C[C@H](C=O)C(=O)OC
C 1.777 0.856 2.028
C 1.141 -0.083 1.332
C -0.231 0.118 0.744
C -1.221 -0.735 1.528
O -2.108 -0.267 2.191
C -0.242 -0.358 -0.691
O 0.030 -1.485 -1.021
O -0.604 0.609 -1.536
C -0.645 0.207 -2.913
H 1.335 1.829 2.195
H 2.754 0.670 2.446
H 1.589 -1.055 1.168
H -0.542 1.157 0.812
H -1.055 -1.823 1.458
H -0.955 1.087 -3.462
H -1.357 -0.603 -3.044
H 0.337 -0.125 -3.235